Conformers (calculated, isolated molecules, atoms numbered as in the SMILES, hydrogens last, ±0.4 kJ/mol):

C=C[C@@H]1CC[C@@H](Cl)[C@H]2CCC[C@]12[Si](C)(C)C:

conformer,shape,relative energy (kJ/mol)
1,C1-C2-C3-C4 -116°; C11-C12-Si13-C14 73°; C2 on C3 axial; Cl7 on C6 axial; C9 on C8 equatorial; C11 on C12 equatorial; Si13 on C12 axial,0.00
2,C1-C2-C3-C4 3°; C11-C12-Si13-C14 -45°; C2 on C3 axial; Cl7 on C6 axial; C9 on C8 equatorial; C11 on C12 equatorial; Si13 on C12 axial,4.36
3,C1-C2-C3-C4 -119°; C11-C12-Si13-C14 63°,13.69
4,C1-C2-C3-C4 3°; C11-C12-Si13-C14 62°,14.03

C=C[C@@H]1CC[C@H](Cl)N[C@]1(OC(=O)c1cn[nH]n1)C(=O)O:

conformer,shape,relative energy (kJ/mol)
1,C1-C2-C3-C4 -19°; N8-C9-O10-C11 -66°; C9-O10-C11-O12 -4°; O10-C11-C13-C14 179°; N8-C9-C18-O19 -15°; C2 on C3 axial; Cl7 on C6 equatorial; O10 on C9 axial; C18 on C9 equatorial,0.00
2,C1-C2-C3-C4 82°; N8-C9-O10-C11 -65°; C9-O10-C11-O12 4°; O10-C11-C13-C14 177°; N8-C9-C18-O19 164°; C2 on C3 axial; Cl7 on C6 equatorial; O10 on C9 axial; C18 on C9 equatorial; hydrogen bond N8-H···O12 2.20 Å; hydrogen bond O20-H···N8 2.06 Å,2.26
3,C1-C2-C3-C4 -92°; N8-C9-O10-C11 -164°; C9-O10-C11-O12 2°; O10-C11-C13-C14 -176°; N8-C9-C18-O19 59°; C2 on C3 axial; Cl7 on C6 equatorial; O10 on C9 axial; C18 on C9 equatorial,5.83
4,C1-C2-C3-C4 -116°; N8-C9-O10-C11 170°; C9-O10-C11-O12 10°; O10-C11-C13-C14 1°; N8-C9-C18-O19 3°; C2 on C3 axial; Cl7 on C6 equatorial; O10 on C9 axial; C18 on C9 equatorial; hydrogen bond O20-H···O12 1.75 Å,6.97
5,C1-C2-C3-C4 56°; N8-C9-O10-C11 -64°; C9-O10-C11-O12 -6°; O10-C11-C13-C14 178°; N8-C9-C18-O19 -11°,14.53